# Proton affinities (calculated, isolated molecules, 298.15 K, ±2 kJ/mol)

## CC(O)CCC(C)(C)C

ion formed: atom, proton affinity (kJ/mol)
- CC([OH2+])CCC(C)(C)C: O, 814

## CNCC(N)=O

- C[NH2+]CC(N)=O: N, 939
- CNCC(N)=[OH+]: O, 910

## NC(=O)C1CCCOC1

- NC(=[OH+])C1CCCOC1: O, 916
- NC(=O)C1CCC[OH+]C1: O, 818

## C#CCPCC(=C)C

- C#CC[PH2+]CC(=C)C: P, 903

## COCCC=NO

- COCCC=[NH+]O: N, 901

## C=COC(=O)CP(C)C

- C=COC(=O)C[PH+](C)C: P, 944
- C=COC(=[OH+])CP(C)C: O, 844
- C=C[OH+]C(=O)CP(C)C: O, 770

## COCC=NOC(C)=O

- COCC=[NH+]OC(C)=O: N, 898
- COCC=NOC(C)=[OH+]: O, 860
- C[OH+]CC=NOC(C)=O: O, 835

## COC1CC(CO)CO1

- C[OH+]C1CC(CO)CO1: O, 882
- COC1CC(CO)C[OH+]1: O, 870

## O=C(O)C1CCCSC1

- O=C(O)C1CCC[SH+]C1: S, 868

## CC(F)CCN

- CC(F)CC[NH3+]: N, 936

## NC=CC=CC(=O)O

- NC=CC=CC(O)=[OH+]: O, 910
- [NH3+]C=CC=CC(=O)O: N, 888